# Reaction enthalpies from bond strengths, calculated (isolated molecules, 298.15 K, bond dissociation enthalpies in kJ/mol, from a machine-learned potential, ±2 kJ/mol)

CCC1CC=CCC1 + chlorine, ClCl -> hydrogen chloride, Cl + CCC1CCC=CC1Cl
Broken: H-C in CCC1CC=CCC1 353.2, Cl-Cl in chlorine, ClCl 242.0
Formed: H-Cl in hydrogen chloride, Cl 431.1, C-Cl in CCC1CCC=CC1Cl 295.9
ΔH = 595.2 - 727.0 = -131.8 kJ/mol

C=Cc1ccnc(C(C)=O)c1 + hydrogen, [H][H] -> ethylene, C=C + 2-acetylpyridine, CC(=O)c1ccccn1
Broken: C-C in C=Cc1ccnc(C(C)=O)c1 484.2, H-H in hydrogen, [H][H] 435.4
Formed: C-H in ethylene, C=C 462.1, C-H in 2-acetylpyridine, CC(=O)c1ccccn1 468.9
ΔH = 919.6 - 931.0 = -11.4 kJ/mol

O=CCOC(=O)OCCl + hydrogen peroxide, OO -> O=C(O)OCCl + O=CCOO
Broken: C-O in O=CCOC(=O)OCCl 429.3, O-O in hydrogen peroxide, OO 209.5
Formed: C-O in O=C(O)OCCl 469.6, O-O in O=CCOO 190.4
ΔH = 638.8 - 660.0 = -21.2 kJ/mol

N#CCCOC(F)(F)F + hydrogen peroxide, OO -> N#CCO + OCOC(F)(F)F
Broken: C-C in N#CCCOC(F)(F)F 344.3, O-O in hydrogen peroxide, OO 209.5
Formed: C-O in N#CCO 348.4, C-O in OCOC(F)(F)F 417.6
ΔH = 553.8 - 766.0 = -212.2 kJ/mol